Distorted molecules: computed positions (bohr) and forces (hartree/bohr, ±0.00018); atoms in the order of the SMILES, hydrogens last

FC(F)/C=C/C=C/C=C\Cl

Energy above the relaxed shape: 0.0095 hartree

{"atoms": ["F", "C", "F", "C", "C", "C", "C", "C", "C", "Cl", "H", "H", "H", "H", "H", "H", "H"],
 "positions": [[4.032, 3.203, 6.432], [2.655, 1.023, 5.94], [1.306, 0.533, 8.102], [0.802, 1.562, 3.855], [0.962, 0.157, 1.677], [-0.804, 0.534, -0.393], [-0.703, -0.897, -2.533], [-2.434, -0.522, -4.65], [-2.404, -1.809, -6.772], [-0.322, -4.257, -7.342], [3.906, -0.465, 5.621], [-0.494, 3.109, 4.099], [2.303, -1.387, 1.511], [-2.106, 1.978, -0.236], [0.676, -2.398, -2.657], [-3.694, 0.984, -4.439], [-3.72, -1.483, -8.257]],
 "forces": [[-0.0049, -0.0156, -0.0016], [-0.0377, 0.0494, 0.0096], [0.008, -0.0007, -0.0027], [0.0286, -0.0314, -0.0238], [-0.0202, 0.02, 0.0227], [0.0365, -0.0389, -0.0166], [-0.0085, 0.0086, 0.008], [0.0308, -0.0053, 0.0308], [0.0027, -0.016, -0.0137], [-0.0015, 0.0007, -0.0013], [0.0207, -0.0236, -0.0066], [-0.0025, 0.0011, 0.0014], [0.0008, 0.0028, 0.0012], [-0.0271, 0.029, 0.0038], [0.001, -0.0006, -0.0013], [-0.022, 0.0194, -0.0006], [-0.0046, 0.001, -0.0093]]}

C=C[C@H](O)S/C=C/c1ccc(C(F)(F)F)cc1

Energy above the relaxed shape: 0.2924 hartree

{"atoms": ["C", "C", "C", "O", "S", "C", "C", "C", "C", "C", "C", "C", "F", "F", "F", "C", "C", "H", "H", "H", "H", "H", "H", "H", "H", "H", "H", "H"],
 "positions": [[4.523, -6.159, -1.245], [6.3, -4.746, -2.471], [7.276, -2.799, -0.571], [6.903, -3.961, 2.19], [6.514, 0.098, -1.375], [3.386, 0.519, -0.761], [1.892, 2.402, -0.502], [-0.788, 2.163, 0.245], [-2.602, 0.427, -0.003], [-5.036, 0.42, 0.294], [-6.053, 2.674, 0.66], [-8.788, 2.578, 0.995], [-9.831, 3.358, -0.892], [-9.374, 4.711, 2.916], [-9.618, 0.815, 2.307], [-4.753, 4.825, 0.998], [-2.058, 4.74, 0.734], [3.322, -7.876, -2.465], [4.353, -6.374, 0.456], [6.142, -4.643, -4.514], [9.511, -2.496, -1.103], [7.704, -2.577, 3.107], [2.318, -1.476, -0.483], [2.839, 4.208, -0.49], [-1.475, -1.325, -1.089], [-6.113, -1.145, -0.022], [-5.498, 6.58, 1.488], [-0.865, 5.966, 0.9]],
 "forces": [[-0.0015, -0.0548, -0.2534], [-0.0608, -0.015, 0.0598], [0.0803, -0.0905, 0.0003], [0.0207, 0.0547, -0.0566], [-0.0045, 0.0981, -0.0061], [-0.0177, -0.1383, 0.0036], [-0.0271, 0.0416, 0.0205], [-0.0366, 0.1462, 0.0048], [0.1537, -0.131, -0.0722], [-0.0156, 0.0048, -0.0029], [-0.0497, -0.0008, 0.0318], [0.07, 0.1182, 0.121], [-0.0841, 0.0066, -0.0987], [0.0089, -0.0171, -0.0271], [-0.0394, -0.0795, 0.003], [0.0962, 0.0238, -0.0081], [-0.1218, -0.2073, -0.0162], [0.0344, 0.0566, 0.0325], [-0.0179, -0.014, 0.1869], [0.0168, 0.009, 0.0048], [-0.0442, -0.0157, 0.0248], [-0.0059, -0.011, 0.0036], [0.0292, 0.0401, -0.008], [-0.0133, 0.0132, -0.0019], [-0.0421, 0.0253, 0.0346], [-0.0257, -0.041, -0.006], [-0.0211, 0.0212, 0.004], [0.119, 0.1567, 0.0213]]}

COc1ccc([C@H]2CC[C@H](C(=O)O)C2=O)cc1

Energy above the relaxed shape: 0.2826 hartree

{"atoms": ["C", "O", "C", "C", "C", "C", "C", "C", "C", "C", "C", "O", "O", "C", "O", "C", "C", "H", "H", "H", "H", "H", "H", "H", "H", "H", "H", "H", "H", "H", "H"],
 "positions": [[1.458, -3.282, 9.6], [2.654, -3.523, 7.325], [1.715, -2.206, 5.452], [2.971, -2.924, 3.31], [2.115, -1.529, 0.643], [-0.227, -0.147, 0.808], [-0.764, 1.92, -1.518], [1.029, 3.618, -2.615], [-0.02, 3.601, -5.376], [-0.788, 0.942, -6.192], [-2.583, 0.474, -8.33], [-3.007, 2.335, -9.766], [-3.857, -1.579, -8.206], [-1.431, -0.23, -3.503], [-2.714, -2.039, -3.461], [-1.17, 0.503, 3.194], [-0.377, -0.637, 5.247], [-0.728, -3.625, 9.404], [1.351, -1.31, 10.29], [2.386, -4.503, 10.889], [4.284, -4.132, 3.021], [2.701, -1.911, -0.942], [-2.517, 2.717, -1.052], [2.777, 2.455, -2.61], [1.237, 5.198, -1.876], [1.533, 4.234, -6.639], [-1.309, 4.999, -5.305], [0.917, -0.217, -6.432], [-3.722, -2.042, -6.783], [-2.619, 1.949, 3.04], [-1.576, 0.029, 7.081]],
 "forces": [[-0.0693, 0.0234, 0.0164], [0.0091, -0.0081, 0.0357], [0.0142, -0.021, -0.0623], [-0.1131, 0.1409, -0.1199], [-0.1074, 0.009, 0.2547], [0.0812, 0.057, -0.0171], [-0.0304, -0.1381, 0.0591], [0.0189, -0.1775, -0.1005], [0.0839, -0.0116, -0.0258], [0.0313, -0.0081, 0.0521], [-0.0014, 0.1281, -0.0203], [0.0116, -0.0708, 0.027], [-0.0468, 0.0697, -0.2997], [-0.012, 0.094, -0.0599], [-0.0218, -0.0513, 0.0352], [-0.0223, 0.0156, -0.0787], [-0.0352, 0.0166, 0.1317], [0.0388, -0.0098, 0.0046], [0.015, -0.0056, -0.0002], [0.0013, -0.0092, 0.0134], [0.0904, -0.0813, -0.0014], [0.0786, -0.0454, -0.1625], [-0.03, 0.014, 0.0042], [0.0025, 0.0191, -0.0004], [0.0179, 0.1465, 0.0657], [-0.0128, 0.0024, 0.0054], [-0.0584, 0.0384, -0.0141], [0.0065, 0.0068, -0.014], [0.0251, -0.1165, 0.2928], [-0.0028, -0.005, 0.0176], [0.0374, -0.0221, -0.0389]]}

CC(=O)NC/C(=N\O)C(=O)O

Energy above the relaxed shape: 0.1946 hartree

{"atoms": ["C", "C", "O", "N", "C", "C", "N", "O", "C", "O", "O", "H", "H", "H", "H", "H", "H", "H", "H"],
 "positions": [[-5.025, 0.617, 2.42], [-3.5, 0.243, 0.022], [-3.933, -0.825, -1.711], [-1.425, 1.855, 0.22], [0.576, 1.518, -1.613], [2.79, -0.152, -0.771], [3.412, -2.081, -2.133], [2.33, -2.005, -4.501], [3.723, -0.15, 1.758], [3.371, 1.598, 2.931], [5.316, -2.073, 2.257], [-6.473, 2.023, 2.176], [-4.232, 1.213, 4.139], [-6.527, -1.285, 2.633], [-0.936, 2.522, 1.845], [-0.089, 1.436, -2.951], [1.465, 3.519, -1.617], [2.856, -3.668, -5.306], [5.428, -3.172, 0.877]],
 "forces": [[-0.0907, -0.0728, -0.0156], [0.0607, 0.1483, 0.2053], [-0.0575, -0.1302, -0.1856], [0.0028, -0.0305, -0.0357], [0.2428, 0.1168, 0.4571], [-0.066, -0.0427, -0.0736], [0.0096, 0.0072, -0.003], [0.0105, -0.0405, -0.0175], [0.0521, -0.0948, -0.082], [-0.0211, 0.1103, 0.1131], [-0.0009, 0.0226, 0.0508], [-0.0052, 0.0113, -0.0146], [0.0245, -0.0067, 0.0199], [0.0517, 0.0509, 0.0015], [0.0089, 0.0121, 0.0364], [-0.2006, -0.0569, -0.4446], [-0.0079, -0.027, -0.0046], [-0.0108, 0.0393, 0.0203], [-0.0031, -0.0167, -0.0274]]}

O=C(O)CN[C@H](B(O)O)C(=O)O

Energy above the relaxed shape: 0.1134 hartree

{"atoms": ["O", "C", "O", "C", "N", "C", "B", "O", "O", "C", "O", "O", "H", "H", "H", "H", "H", "H", "H", "H"],
 "positions": [[5.147, -2.641, -2.342], [5.235, -2.062, -0.151], [7.041, -2.197, 1.506], [2.914, -0.756, 0.989], [0.863, -0.064, -0.739], [-1.45, 0.555, 0.352], [-3.613, 0.005, -2.111], [-6.223, 0.921, -1.771], [-2.87, -1.407, -3.975], [-1.649, 2.558, 1.762], [-0.066, 4.211, 2.089], [-4.2, 2.855, 2.722], [8.194, -3.045, 0.335], [2.318, -2.421, 2.538], [3.589, 0.992, 2.16], [0.836, -1.137, -2.426], [-1.765, -1.241, 1.569], [-6.077, 1.729, -0.274], [-4.308, -1.256, -5.002], [-4.025, 4.55, 3.653]],
 "forces": [[0.0287, -0.0202, -0.0062], [-0.0992, 0.0602, -0.0093], [0.0359, -0.026, -0.0216], [-0.007, -0.0108, 0.0499], [0.0774, -0.0106, -0.0367], [-0.0272, -0.2017, -0.1072], [-0.0445, 0.0533, 0.0965], [0.068, -0.0584, -0.0771], [0.0152, -0.0081, -0.0136], [-0.0255, 0.1683, 0.0858], [-0.025, -0.0221, 0.0064], [0.0457, 0.0414, 0.0168], [0.0213, -0.0009, 0.0208], [0.0042, 0.0419, -0.0297], [-0.015, -0.0338, -0.02], [0.0007, 0.0181, 0.0365], [-0.0203, 0.0245, -0.0021], [-0.0058, 0.04, 0.0668], [-0.0193, -0.0128, -0.0338], [-0.0083, -0.0422, -0.0222]]}

COCOC(=O)Cc1cccs1

Energy above the relaxed shape: 0.1180 hartree

{"atoms": ["C", "O", "C", "O", "C", "O", "C", "C", "C", "C", "C", "S", "H", "H", "H", "H", "H", "H", "H", "H", "H", "H"],
 "positions": [[-0.574, -4.682, 0.312], [1.916, -4.355, -0.63], [3.544, -3.336, 1.128], [2.803, -0.828, 1.826], [3.431, 1.014, 0.17], [4.854, 0.744, -1.573], [2.029, 3.42, 0.795], [-0.703, 3.113, 0.09], [-2.039, 2.927, -1.786], [-4.352, 2.55, -2.289], [-5.313, 2.345, 0.099], [-3.002, 2.674, 2.337], [-1.623, -5.681, -1.14], [-1.474, -2.868, 0.69], [-0.553, -5.806, 2.045], [3.506, -4.376, 2.909], [5.412, -3.3, 0.285], [2.218, 3.81, 2.806], [2.885, 4.95, -0.276], [-0.566, 3.185, -3.975], [-5.49, 2.406, -3.973], [-7.246, 2.038, 0.654]],
 "forces": [[-0.0003, -0.0007, -0.0004], [0.0002, 0.0004, -0.0001], [0.0003, -0.0008, 0.0001], [-0.0008, 0.0007, 0.0003], [0.0012, -0.0015, -0.0016], [-0.0001, 0.0005, 0.0008], [-0.0022, 0.0003, -0.0099], [0.0628, 0.0077, 0.1668], [0.1676, 0.0325, -0.2981], [-0.1446, -0.024, 0.0183], [-0.0317, -0.0058, 0.023], [-0.0205, -0.0043, 0.0407], [0.0002, 0.0002, 0.0003], [-0.0001, 0.0002, 0.0002], [-0.0001, 0.0, 0.0001], [0.0, 0.0002, -0.0003], [0.0, 0.0, 0.0001], [-0.0023, 0.0, -0.0004], [-0.0004, -0.0003, -0.0004], [-0.0382, -0.0067, 0.0579], [0.0101, 0.0017, -0.0016], [-0.0011, -0.0003, 0.0042]]}